**Computed conformers of COc1ccc(COCOCS)cc1 (gas phase, atoms numbered as in the SMILES, hydrogens last, ±0.4 kJ/mol)**

conformer: shape | ΔE (kJ/mol)
1: C1-O2-C3-C4 1°; C5-C6-C7-O8 -75°; C6-C7-O8-C9 -94°; C7-O8-C9-O10 67°; O8-C9-O10-C11 58° | 0.0
2: C1-O2-C3-C4 0°; C5-C6-C7-O8 53°; C6-C7-O8-C9 -180°; C7-O8-C9-O10 -69°; O8-C9-O10-C11 -65° | 0.8
3: C1-O2-C3-C4 -180°; C5-C6-C7-O8 157°; C6-C7-O8-C9 -179°; C7-O8-C9-O10 68°; O8-C9-O10-C11 56° | 2.4
4: C1-O2-C3-C4 180°; C5-C6-C7-O8 61°; C6-C7-O8-C9 64°; C7-O8-C9-O10 68°; O8-C9-O10-C11 64° | 3.1
5: C1-O2-C3-C4 0°; C5-C6-C7-O8 69°; C6-C7-O8-C9 62°; C7-O8-C9-O10 61°; O8-C9-O10-C11 65° | 5.3